Enthalpies of isomers, computed (isolated molecules, 298.15 K, ±1.1 kJ/mol):

**C7H5N7O2**

isomer: enthalpy above the lowest of these (kJ/mol)
NC(=O)c1nnc2nnncc2c1/C=N\O: 4
NC(=O)c1nnc2nnncc2c1/C=N/O: 0

**C7H9NO2S**

CS(=O)(=O)/C(=C\C#N)C1CC1: 14
CS(=O)(=O)/C(=C/C#N)C1CC1: 0

**C11H10F4O4**

O=C(O)[C@H]1CC[C@@H](Oc2ccoc2F)[C@H]1C(F)(F)F: 27
O=C(O)[C@H]1CC[C@H](Oc2ccoc2F)[C@H]1C(F)(F)F: 16
O=C(O)[C@H]1CC[C@H](Oc2ccoc2F)[C@@H]1C(F)(F)F: 9
O=C(O)[C@H]1CC[C@@H](Oc2ccoc2F)[C@@H]1C(F)(F)F: 0